## Enthalpies of isomers (calculated, gas phase, 298.15 K, ±0.2 kcal/mol)

### C12H12O4

isomer                         enthalpy above the lowest of these (kcal/mol)
O=C(O)CC(=O)/C=C(\O)Cc1ccccc1  0.0
O=C(O)CC(=O)/C=C(/O)Cc1ccccc1  8.3

### C3H8N2O

isomer             enthalpy above the lowest of these (kcal/mol)
CNC(=O)NC          0.0
N=C(O)CCN          9.3
CN(C=O)CN          11.8
CO[C@@H]1C[N@@]1N  72.4

### C5H7F2N5O2

isomer                   enthalpy above the lowest of these (kcal/mol)
NC/C(Cc1nnno1)=N\OC(F)F  0.0
NC/C(Cc1nnno1)=N/OC(F)F  0.7

### C5H10N2OS

isomer                    enthalpy above the lowest of these (kcal/mol)
C[S@@](=O)[C@@H](C#N)CCN  0.0
C[S@@](=O)[C@H](C#N)CCN   0.1

### C6H11NO

isomer          enthalpy above the lowest of these (kcal/mol)
CC(=O)CC/C=C\N  0.0
CC(=O)CC/C=C/N  2.7

### C10H11ClO

isomer                       enthalpy above the lowest of these (kcal/mol)
C[C@@H](O)/C=C/c1ccc(Cl)cc1  0.0
C[C@@H](O)/C=C\c1ccc(Cl)cc1  2.3

### C11H15NO

isomer                             enthalpy above the lowest of these (kcal/mol)
C=C[C@@H](CC#N)C[C@H](C=C)C(C)=O   0.0
C=C[C@@H](CC#N)C[C@@H](C=C)C(C)=O  1.8

### C5H12NP

isomer          enthalpy above the lowest of these (kcal/mol)
C/N=C(\C)P(C)C  0.0
C/N=C(/C)P(C)C  1.1